## Tautomers (computed, gas phase, 298.15 K, ±0.02 eV)

tautomer A: tautomer B, ΔH (A to B) (eV), ΔG (A to B) (eV)
CC(=O)C1CCC(CO)C1: CC(O)=C1CCC(CO)C1, 0.458, 0.416
CC(=O)C1CCC(CO)C1: C=C(O)C1CCC(CO)C1, 0.593, 0.565